# Bond strengths, calculated (gas phase, 298.15 K, some bonds left out, ±2 kJ/mol)

## COC(CB(O)O)=NCN

{"bond": "C-O", "radicals_formed": "[CH3] + NCN=C([O])CB(O)O", "bond_dissociation_enthalpy_kj_per_mol": 307.0}
{"bond": "C-O", "radicals_formed": "C[O] + NCN=[C]CB(O)O", "bond_dissociation_enthalpy_kj_per_mol": 407.6}
{"bond": "C-B", "radicals_formed": "[CH2]C(=NCN)OC + O[B]O", "bond_dissociation_enthalpy_kj_per_mol": 434.6}
{"bond": "B-O", "radicals_formed": "COC(C[B]O)=NCN + [OH]", "bond_dissociation_enthalpy_kj_per_mol": 624.6}
{"bond": "C-N", "radicals_formed": "COC(=[N])CB(O)O + [CH2]N", "bond_dissociation_enthalpy_kj_per_mol": 330.8}
{"bond": "C-N", "radicals_formed": "[CH2]N=C(CB(O)O)OC + [NH2]", "bond_dissociation_enthalpy_kj_per_mol": 340.0}
{"bond": "C-H", "radicals_formed": "[CH2]OC(CB(O)O)=NCN + [H]", "bond_dissociation_enthalpy_kj_per_mol": 414.7}
{"bond": "C-H", "radicals_formed": "COC([CH]B(O)O)=NCN + [H]", "bond_dissociation_enthalpy_kj_per_mol": 388.7}
{"bond": "O-H", "radicals_formed": "COC(CB([O])O)=NCN + [H]", "bond_dissociation_enthalpy_kj_per_mol": 480.6}
{"bond": "C-H", "radicals_formed": "COC(CB(O)O)=N[CH]N + [H]", "bond_dissociation_enthalpy_kj_per_mol": 356.6}
{"bond": "N-H", "radicals_formed": "COC(CB(O)O)=NC[NH] + [H]", "bond_dissociation_enthalpy_kj_per_mol": 424.5}

## COC(CB(O)O)=NCc1cccs1

{"bond": "C-O", "radicals_formed": "[CH3] + [O]C(CB(O)O)=NCc1cccs1", "bond_dissociation_enthalpy_kj_per_mol": 298.9}
{"bond": "C-O", "radicals_formed": "C[O] + OB(O)C[C]=NCc1cccs1", "bond_dissociation_enthalpy_kj_per_mol": 398.7}
{"bond": "C-C", "radicals_formed": "CO[C]=NCc1cccs1 + [CH2]B(O)O", "bond_dissociation_enthalpy_kj_per_mol": 395.0}
{"bond": "C-B", "radicals_formed": "[CH2]C(=NCc1cccs1)OC + O[B]O", "bond_dissociation_enthalpy_kj_per_mol": 424.9}
{"bond": "B-O", "radicals_formed": "COC(C[B]O)=NCc1cccs1 + [OH]", "bond_dissociation_enthalpy_kj_per_mol": 631.6}
{"bond": "C-N", "radicals_formed": "COC(=[N])CB(O)O + [CH2]c1cccs1", "bond_dissociation_enthalpy_kj_per_mol": 273.9}
{"bond": "C-C", "radicals_formed": "[CH2]N=C(CB(O)O)OC + [c]1cccs1", "bond_dissociation_enthalpy_kj_per_mol": 407.4}
{"bond": "C-H", "radicals_formed": "[CH2]OC(CB(O)O)=NCc1cccs1 + [H]", "bond_dissociation_enthalpy_kj_per_mol": 413.0}
{"bond": "C-H", "radicals_formed": "COC([CH]B(O)O)=NCc1cccs1 + [H]", "bond_dissociation_enthalpy_kj_per_mol": 374.0}
{"bond": "O-H", "radicals_formed": "COC(CB([O])O)=NCc1cccs1 + [H]", "bond_dissociation_enthalpy_kj_per_mol": 490.8}
{"bond": "C-H", "radicals_formed": "COC(CB(O)O)=N[CH]c1cccs1 + [H]", "bond_dissociation_enthalpy_kj_per_mol": 321.2}
{"bond": "C-H", "radicals_formed": "COC(CB(O)O)=NCc1[c]ccs1 + [H]", "bond_dissociation_enthalpy_kj_per_mol": 483.4}
{"bond": "C-H", "radicals_formed": "COC(CB(O)O)=NCc1c[c]cs1 + [H]", "bond_dissociation_enthalpy_kj_per_mol": 482.8}
{"bond": "C-H", "radicals_formed": "COC(CB(O)O)=NCc1cc[c]s1 + [H]", "bond_dissociation_enthalpy_kj_per_mol": 491.5}

## COC(CC(=O)O)=NCS

{"bond": "C-O", "radicals_formed": "[CH3] + [O]C(CC(=O)O)=NCS", "bond_dissociation_enthalpy_kj_per_mol": 303.8}
{"bond": "C-O", "radicals_formed": "C[O] + O=C(O)C[C]=NCS", "bond_dissociation_enthalpy_kj_per_mol": 409.5}
{"bond": "C-C", "radicals_formed": "CO[C]=NCS + [CH2]C(=O)O", "bond_dissociation_enthalpy_kj_per_mol": 375.7}
{"bond": "C-C", "radicals_formed": "[CH2]C(=NCS)OC + O=[C]O", "bond_dissociation_enthalpy_kj_per_mol": 355.2}
{"bond": "C-O", "radicals_formed": "COC(C[C]=O)=NCS + [OH]", "bond_dissociation_enthalpy_kj_per_mol": 456.8}
{"bond": "C-N", "radicals_formed": "COC(=[N])CC(=O)O + [CH2]S", "bond_dissociation_enthalpy_kj_per_mol": 315.6}
{"bond": "C-S", "radicals_formed": "[CH2]N=C(CC(=O)O)OC + [SH]", "bond_dissociation_enthalpy_kj_per_mol": 270.8}
{"bond": "C-H", "radicals_formed": "[CH2]OC(CC(=O)O)=NCS + [H]", "bond_dissociation_enthalpy_kj_per_mol": 416.5}
{"bond": "C-H", "radicals_formed": "COC([CH]C(=O)O)=NCS + [H]", "bond_dissociation_enthalpy_kj_per_mol": 378.3}
{"bond": "O-H", "radicals_formed": "COC(CC([O])=O)=NCS + [H]", "bond_dissociation_enthalpy_kj_per_mol": 460.3}
{"bond": "C-H", "radicals_formed": "COC(CC(=O)O)=N[CH]S + [H]", "bond_dissociation_enthalpy_kj_per_mol": 358.2}
{"bond": "S-H", "radicals_formed": "COC(CC(=O)O)=NC[S] + [H]", "bond_dissociation_enthalpy_kj_per_mol": 365.9}

## COC(CC(=O)O)=NCc1ccc(C#N)cc1

{"bond": "C-O", "radicals_formed": "[CH3] + N#Cc1ccc(CN=C([O])CC(=O)O)cc1", "bond_dissociation_enthalpy_kj_per_mol": 302.9}
{"bond": "C-O", "radicals_formed": "C[O] + N#Cc1ccc(CN=[C]CC(=O)O)cc1", "bond_dissociation_enthalpy_kj_per_mol": 405.6}
{"bond": "C-C", "radicals_formed": "CO[C]=NCc1ccc(C#N)cc1 + [CH2]C(=O)O", "bond_dissociation_enthalpy_kj_per_mol": 374.8}
{"bond": "C-C", "radicals_formed": "[CH2]C(=NCc1ccc(C#N)cc1)OC + O=[C]O", "bond_dissociation_enthalpy_kj_per_mol": 354.0}
{"bond": "C-O", "radicals_formed": "COC(C[C]=O)=NCc1ccc(C#N)cc1 + [OH]", "bond_dissociation_enthalpy_kj_per_mol": 459.8}
{"bond": "C-N", "radicals_formed": "COC(=[N])CC(=O)O + [CH2]c1ccc(C#N)cc1", "bond_dissociation_enthalpy_kj_per_mol": 287.3}
{"bond": "C-C", "radicals_formed": "[CH2]N=C(CC(=O)O)OC + N#Cc1cc[c]cc1", "bond_dissociation_enthalpy_kj_per_mol": 390.8}
{"bond": "C-C", "radicals_formed": "COC(CC(=O)O)=NCc1cc[c]cc1 + [C]#N", "bond_dissociation_enthalpy_kj_per_mol": 562.2}
{"bond": "C-H", "radicals_formed": "[CH2]OC(CC(=O)O)=NCc1ccc(C#N)cc1 + [H]", "bond_dissociation_enthalpy_kj_per_mol": 416.8}
{"bond": "C-H", "radicals_formed": "COC([CH]C(=O)O)=NCc1ccc(C#N)cc1 + [H]", "bond_dissociation_enthalpy_kj_per_mol": 378.5}
{"bond": "O-H", "radicals_formed": "COC(CC([O])=O)=NCc1ccc(C#N)cc1 + [H]", "bond_dissociation_enthalpy_kj_per_mol": 463.4}
{"bond": "C-H", "radicals_formed": "COC(CC(=O)O)=N[CH]c1ccc(C#N)cc1 + [H]", "bond_dissociation_enthalpy_kj_per_mol": 324.2}
{"bond": "C-H", "radicals_formed": "COC(CC(=O)O)=NCc1[c]cc(C#N)cc1 + [H]", "bond_dissociation_enthalpy_kj_per_mol": 473.6}
{"bond": "C-H", "radicals_formed": "COC(CC(=O)O)=NCc1c[c]c(C#N)cc1 + [H]", "bond_dissociation_enthalpy_kj_per_mol": 478.5}

## COC(CC(C)(C)C)=NCBr

{"bond": "C-O", "radicals_formed": "[CH3] + CC(C)(C)CC([O])=NCBr", "bond_dissociation_enthalpy_kj_per_mol": 305.9}
{"bond": "C-O", "radicals_formed": "C[O] + CC(C)(C)C[C]=NCBr", "bond_dissociation_enthalpy_kj_per_mol": 408.3}
{"bond": "C-C", "radicals_formed": "CO[C]=NCBr + [CH2]C(C)(C)C", "bond_dissociation_enthalpy_kj_per_mol": 402.0}
{"bond": "C-C", "radicals_formed": "[CH2]C(=NCBr)OC + C[C](C)C", "bond_dissociation_enthalpy_kj_per_mol": 335.0}
{"bond": "C-C", "radicals_formed": "COC(C[C](C)C)=NCBr + [CH3]", "bond_dissociation_enthalpy_kj_per_mol": 362.4}
{"bond": "C-N", "radicals_formed": "COC(=[N])CC(C)(C)C + [CH2]Br", "bond_dissociation_enthalpy_kj_per_mol": 336.0}
{"bond": "C-Br", "radicals_formed": "[CH2]N=C(CC(C)(C)C)OC + [Br]", "bond_dissociation_enthalpy_kj_per_mol": 253.1}
{"bond": "C-H", "radicals_formed": "[CH2]OC(CC(C)(C)C)=NCBr + [H]", "bond_dissociation_enthalpy_kj_per_mol": 415.2}
{"bond": "C-H", "radicals_formed": "COC([CH]C(C)(C)C)=NCBr + [H]", "bond_dissociation_enthalpy_kj_per_mol": 390.0}
{"bond": "C-H", "radicals_formed": "[CH2]C(C)(C)CC(=NCBr)OC + [H]", "bond_dissociation_enthalpy_kj_per_mol": 426.7}
{"bond": "C-H", "radicals_formed": "COC(CC(C)(C)C)=N[CH]Br + [H]", "bond_dissociation_enthalpy_kj_per_mol": 371.7}

## COC(CC(C)(C)C)=NCC(F)F

{"bond": "C-O", "radicals_formed": "[CH3] + CC(C)(C)CC([O])=NCC(F)F", "bond_dissociation_enthalpy_kj_per_mol": 308.4}
{"bond": "C-O", "radicals_formed": "C[O] + CC(C)(C)C[C]=NCC(F)F", "bond_dissociation_enthalpy_kj_per_mol": 404.5}
{"bond": "C-C", "radicals_formed": "CO[C]=NCC(F)F + [CH2]C(C)(C)C", "bond_dissociation_enthalpy_kj_per_mol": 399.7}
{"bond": "C-C", "radicals_formed": "[CH2]C(=NCC(F)F)OC + C[C](C)C", "bond_dissociation_enthalpy_kj_per_mol": 338.4}
{"bond": "C-C", "radicals_formed": "COC(C[C](C)C)=NCC(F)F + [CH3]", "bond_dissociation_enthalpy_kj_per_mol": 362.6}
{"bond": "C-N", "radicals_formed": "COC(=[N])CC(C)(C)C + [CH2]C(F)F", "bond_dissociation_enthalpy_kj_per_mol": 344.8}
{"bond": "C-C", "radicals_formed": "[CH2]N=C(CC(C)(C)C)OC + F[CH]F", "bond_dissociation_enthalpy_kj_per_mol": 356.5}
{"bond": "C-F", "radicals_formed": "COC(CC(C)(C)C)=NC[CH]F + [F]", "bond_dissociation_enthalpy_kj_per_mol": 512.2}
{"bond": "C-H", "radicals_formed": "[CH2]OC(CC(C)(C)C)=NCC(F)F + [H]", "bond_dissociation_enthalpy_kj_per_mol": 414.3}
{"bond": "C-H", "radicals_formed": "COC([CH]C(C)(C)C)=NCC(F)F + [H]", "bond_dissociation_enthalpy_kj_per_mol": 396.0}
{"bond": "C-H", "radicals_formed": "[CH2]C(C)(C)CC(=NCC(F)F)OC + [H]", "bond_dissociation_enthalpy_kj_per_mol": 428.2}
{"bond": "C-H", "radicals_formed": "COC(CC(C)(C)C)=N[CH]C(F)F + [H]", "bond_dissociation_enthalpy_kj_per_mol": 372.5}
{"bond": "C-H", "radicals_formed": "COC(CC(C)(C)C)=NC[C](F)F + [H]", "bond_dissociation_enthalpy_kj_per_mol": 430.8}

## COC(CC(C)=O)=NCC(F)F

{"bond": "C-O", "radicals_formed": "[CH3] + CC(=O)CC([O])=NCC(F)F", "bond_dissociation_enthalpy_kj_per_mol": 316.3}
{"bond": "C-O", "radicals_formed": "C[O] + CC(=O)C[C]=NCC(F)F", "bond_dissociation_enthalpy_kj_per_mol": 409.5}
{"bond": "C-C", "radicals_formed": "CO[C]=NCC(F)F + [CH2]C(C)=O", "bond_dissociation_enthalpy_kj_per_mol": 370.6}
{"bond": "C-C", "radicals_formed": "[CH2]C(=NCC(F)F)OC + C[C]=O", "bond_dissociation_enthalpy_kj_per_mol": 320.8}
{"bond": "C-C", "radicals_formed": "COC(C[C]=O)=NCC(F)F + [CH3]", "bond_dissociation_enthalpy_kj_per_mol": 355.9}
{"bond": "C-N", "radicals_formed": "COC(=[N])CC(C)=O + [CH2]C(F)F", "bond_dissociation_enthalpy_kj_per_mol": 346.7}
{"bond": "C-C", "radicals_formed": "[CH2]N=C(CC(C)=O)OC + F[CH]F", "bond_dissociation_enthalpy_kj_per_mol": 353.5}
{"bond": "C-F", "radicals_formed": "COC(CC(C)=O)=NC[CH]F + [F]", "bond_dissociation_enthalpy_kj_per_mol": 509.3}
{"bond": "C-H", "radicals_formed": "[CH2]OC(CC(C)=O)=NCC(F)F + [H]", "bond_dissociation_enthalpy_kj_per_mol": 415.0}
{"bond": "C-H", "radicals_formed": "COC([CH]C(C)=O)=NCC(F)F + [H]", "bond_dissociation_enthalpy_kj_per_mol": 390.4}
{"bond": "C-H", "radicals_formed": "[CH2]C(=O)CC(=NCC(F)F)OC + [H]", "bond_dissociation_enthalpy_kj_per_mol": 401.8}
{"bond": "C-H", "radicals_formed": "COC(CC(C)=O)=N[CH]C(F)F + [H]", "bond_dissociation_enthalpy_kj_per_mol": 374.9}
{"bond": "C-H", "radicals_formed": "COC(CC(C)=O)=NC[C](F)F + [H]", "bond_dissociation_enthalpy_kj_per_mol": 429.6}

## COC(CC(C)=O)=NCOC(C)=O

{"bond": "C-O", "radicals_formed": "[CH3] + CC(=O)CC([O])=NCOC(C)=O", "bond_dissociation_enthalpy_kj_per_mol": 316.6}
{"bond": "C-O", "radicals_formed": "C[O] + CC(=O)C[C]=NCOC(C)=O", "bond_dissociation_enthalpy_kj_per_mol": 413.7}
{"bond": "C-C", "radicals_formed": "CO[C]=NCOC(C)=O + [CH2]C(C)=O", "bond_dissociation_enthalpy_kj_per_mol": 379.9}
{"bond": "C-C", "radicals_formed": "[CH2]C(=NCOC(C)=O)OC + C[C]=O", "bond_dissociation_enthalpy_kj_per_mol": 329.6}
{"bond": "C-C", "radicals_formed": "COC(C[C]=O)=NCOC(C)=O + [CH3]", "bond_dissociation_enthalpy_kj_per_mol": 357.3}
{"bond": "C-N", "radicals_formed": "COC(=[N])CC(C)=O + [CH2]OC(C)=O", "bond_dissociation_enthalpy_kj_per_mol": 351.2}
{"bond": "C-O", "radicals_formed": "[CH2]N=C(CC(C)=O)OC + CC([O])=O", "bond_dissociation_enthalpy_kj_per_mol": 340.0}
{"bond": "C-O", "radicals_formed": "COC(CC(C)=O)=NC[O] + C[C]=O", "bond_dissociation_enthalpy_kj_per_mol": 413.2}
{"bond": "C-C", "radicals_formed": "COC(CC(C)=O)=NCO[C]=O + [CH3]", "bond_dissociation_enthalpy_kj_per_mol": 395.7}
{"bond": "C-H", "radicals_formed": "[CH2]OC(CC(C)=O)=NCOC(C)=O + [H]", "bond_dissociation_enthalpy_kj_per_mol": 415.9}
{"bond": "C-H", "radicals_formed": "COC([CH]C(C)=O)=NCOC(C)=O + [H]", "bond_dissociation_enthalpy_kj_per_mol": 396.7}
{"bond": "C-H", "radicals_formed": "[CH2]C(=O)CC(=NCOC(C)=O)OC + [H]", "bond_dissociation_enthalpy_kj_per_mol": 408.6}
{"bond": "C-H", "radicals_formed": "COC(CC(C)=O)=N[CH]OC(C)=O + [H]", "bond_dissociation_enthalpy_kj_per_mol": 367.3}
{"bond": "C-H", "radicals_formed": "[CH2]C(=O)OCN=C(CC(C)=O)OC + [H]", "bond_dissociation_enthalpy_kj_per_mol": 412.7}